**Electron affinities of radicals, computed (isolated molecules, 298.15 K, machine-learned potential, ±2 kJ/mol)**

radical,anion,electron affinity (kJ/mol)
C=CC1CCC([O])C1,C=CC1CCC([O-])C1,195
[CH2]C(=O)OC1CCC(C=C)C1,C=CC1CCC(OC([CH2-])=O)C1,175